Calculated geometry and vibrations (isolated molecules, Å, at the energy minimum)

CC(C)(C)c1cccc(Cc2ccccc2)n1, C16H19N

Frequencies (harmonic, cm-1): 5, 28, 40, 56, 120, 163, 174, 229, 246, 270, 285, 315, 318, 326, 344, 383, 386, 410, 446, 463, 492, 544, 555, 589, 629, 676, 702, 712, 762, 770, 804, 834, 854, 856, 905, 914, 941, 949, 953, 959, 963, 986, 1004, 1004, 1010, 1019, 1050, 1050, 1052, 1096, 1118, 1156, 1167, 1173, 1198, 1204, 1228, 1246, 1254, 1259, 1288, 1323, 1331, 1346, 1365, 1391, 1396, 1424, 1456, 1482, 1483, 1487, 1491, 1495, 1499, 1505, 1512, 1531, 1532, 1624, 1632, 1635, 1653, 3027, 3028, 3032, 3056, 3100, 3102, 3107, 3109, 3110, 3125, 3133, 3168, 3179, 3184, 3188, 3196, 3200, 3206, 3225
Zero-point energy: 8.431 eV
Entropy at 298.15 K (vibrations below 60 cm^-1 counted as 60): 520.8 J/(mol K)
Rotational constants (GHz): 0.821, 0.291, 0.245

36
C16H19N
H -1.1542 1.7755 0.6213
H -0.4778 -4.2755 -0.1185
H -3.6942 -1.0884 1.8490
C -0.7090 -2.4298 0.9472
C 1.7789 0.8363 -1.8289
H -1.2659 -0.6417 1.9859
H 2.3951 2.8879 1.0881
C -2.5483 -3.8276 0.2246
H 2.2066 3.6092 -1.3507
N 0.8524 0.1574 0.2629
H 0.6739 3.4017 -2.2130
C 1.1408 1.1211 -0.6226
H 2.0457 -2.5089 -1.3958
C -1.6285 -1.5366 1.4987
H 1.3305 -3.0580 0.8376
H -1.1815 3.5008 0.2110
H 0.7945 4.5573 -0.8902
H 2.0094 1.6208 -2.5319
C 1.1227 3.5766 -1.2347
C -0.8293 2.5180 -0.1054
H 1.0314 -1.7572 1.9935
H -2.9000 -4.7223 -0.2701
C 1.3058 2.8626 1.1424
H 2.6079 -0.7246 -3.0490
C 0.6985 2.5200 -0.2199
C 0.7706 -2.1385 1.0065
C -3.4569 -2.9333 0.7771
C -1.1827 -3.5745 0.3102
H -4.5180 -3.1287 0.7151
H -1.2895 2.2810 -1.0656
C -2.9925 -1.7869 1.4149
C 1.1710 -1.1071 -0.0182
C 1.8052 -1.4729 -1.2036
H 1.0163 2.1225 1.8849
H 0.9568 3.8441 1.4661
C 2.1144 -0.4802 -2.1186

CC(C)c1cccc(C(C)(C)C)n1, C12H19N

Frequencies (harmonic, cm-1): 29, 46, 105, 128, 137, 225, 231, 239, 263, 280, 289, 314, 323, 326, 338, 345, 387, 462, 477, 478, 546, 601, 682, 694, 766, 809, 830, 881, 913, 933, 934, 950, 957, 964, 977, 1005, 1008, 1049, 1052, 1103, 1118, 1138, 1166, 1179, 1198, 1244, 1246, 1258, 1279, 1327, 1349, 1381, 1391, 1395, 1396, 1412, 1424, 1460, 1482, 1488, 1491, 1495, 1498, 1499, 1505, 1507, 1512, 1522, 1531, 1624, 1634, 3027, 3028, 3032, 3034, 3035, 3039, 3100, 3102, 3106, 3108, 3111, 3113, 3119, 3123, 3128, 3131, 3183, 3199, 3224
Zero-point energy: 7.759 eV
Entropy at 298.15 K (vibrations below 60 cm^-1 counted as 60): 480.9 J/(mol K)
Rotational constants (GHz): 1.220, 0.564, 0.462

32
C12H19N
H -0.9075 -3.3660 0.8123
H 0.3290 -2.4170 1.6399
H -0.8835 3.9638 1.0239
H 2.4062 -1.6413 0.3667
C -0.5209 0.8039 -0.3511
C -1.2909 0.9430 -1.5052
C -0.7967 1.4517 2.0260
H -2.0077 -0.0582 -3.2651
C -1.0635 3.1966 0.2705
H -1.8653 1.2332 2.0039
H -0.8548 -2.1968 -2.6892
H 1.3700 3.0117 1.4749
H 1.7466 1.3448 1.0048
C 2.2020 -2.4029 -0.3849
H 0.5077 -3.4044 -1.2380
C 1.1877 2.2368 0.7290
H -0.2677 0.5491 2.3244
C 0.6983 -2.6528 -0.4681
N 0.0959 -0.3475 -0.0540
C -1.4178 -0.1424 -2.3627
H 0.6709 -4.0849 1.1551
H -0.6212 2.2279 2.7721
H -0.7291 3.5895 -0.6903
C -0.7774 -1.3302 -2.0480
C -0.3101 1.9272 0.6542
H 1.5587 2.5931 -0.2329
C -0.0250 -1.3921 -0.8762
H 2.7261 -3.3168 -0.1061
C 0.1623 -3.1653 0.8662
H -1.7821 1.8753 -1.7341
H 2.5993 -2.0549 -1.3381
H -2.1394 3.0259 0.2199

CC(C)c1cccc(C(N)=O)n1, C9H12N2O

Frequencies (harmonic, cm-1): 34, 59, 119, 133, 162, 224, 242, 268, 272, 312, 316, 379, 440, 466, 489, 568, 598, 620, 656, 706, 762, 779, 850, 859, 932, 932, 942, 978, 1014, 1018, 1087, 1099, 1116, 1139, 1167, 1183, 1198, 1249, 1282, 1349, 1381, 1398, 1402, 1416, 1465, 1492, 1494, 1497, 1507, 1522, 1596, 1622, 1642, 1764, 3037, 3038, 3044, 3114, 3117, 3120, 3124, 3188, 3203, 3229, 3599, 3748
Zero-point energy: 5.440 eV
Entropy at 298.15 K (vibrations below 60 cm^-1 counted as 60): 445.7 J/(mol K)
Rotational constants (GHz): 1.490, 0.668, 0.512

24
C9H12N2O
H -1.7028 -0.1348 -2.3938
H -1.4089 -0.8618 2.1294
C 2.4518 -0.9017 -0.6592
C 0.3014 -1.9562 2.2341
N -0.9187 -1.5638 2.6531
C -0.5802 1.3182 -1.2294
H 3.4169 -1.1140 -1.0970
C -1.8831 0.6474 -1.6570
H -2.5633 1.3796 -2.0910
C 0.3713 0.3023 -0.6483
H 0.0734 2.9403 0.0627
H 2.6298 -2.3139 0.9826
N -0.0326 -0.3391 0.4532
H -0.0999 1.7460 -2.1122
H -2.3683 0.1946 -0.7932
C 2.0325 -1.5673 0.4828
H -1.3151 -1.9933 3.4667
C -0.8488 2.4377 -0.2273
O 0.9791 -2.8047 2.7863
H -1.5239 3.1777 -0.6563
H -1.3097 2.0300 0.6715
H 1.9056 0.5810 -2.1219
C 1.6112 0.0433 -1.2315
C 0.7824 -1.2474 0.9957

CC(C)c1cccc(C=O)n1, C9H11NO

Frequencies (harmonic, cm-1): 37, 87, 140, 146, 215, 230, 245, 268, 310, 328, 436, 444, 479, 590, 616, 649, 761, 768, 826, 881, 932, 939, 940, 979, 1009, 1015, 1024, 1091, 1119, 1139, 1170, 1184, 1238, 1258, 1313, 1349, 1367, 1397, 1398, 1416, 1468, 1490, 1493, 1499, 1508, 1523, 1618, 1638, 1762, 2976, 3037, 3038, 3042, 3114, 3116, 3123, 3127, 3188, 3202, 3219
Zero-point energy: 4.954 eV
Entropy at 298.15 K (vibrations below 60 cm^-1 counted as 60): 420.8 J/(mol K)
Rotational constants (GHz): 1.939, 0.729, 0.597

22
C9H11NO
C -0.7113 -1.3425 1.9852
H -1.7725 -2.9982 0.0700
C -1.0581 1.4025 -0.2747
O 3.8175 1.4576 -1.3200
C 3.0194 0.6680 -0.8722
H -1.5924 -1.9226 -1.3210
C 1.0610 2.2230 -1.0085
H -1.2876 -2.1666 2.4045
H -0.7466 3.3862 -1.0431
N 0.8505 -0.0255 -0.1704
C -1.1923 -2.1714 -0.3385
H -2.2800 -0.6418 0.7007
H 1.7180 2.9779 -1.4139
C 1.5764 0.9748 -0.6759
C -0.2925 2.4361 -0.8003
H 3.3054 -0.3526 -0.5722
H 0.3304 -1.6505 1.9096
H -0.1612 -2.4993 -0.4632
C -1.2427 -0.9706 0.6029
H -2.1172 1.5328 -0.1015
C -0.4553 0.1812 0.0304
H -0.7689 -0.4985 2.6721

CC(C)c1cccc(CN)n1, C9H14N2

Frequencies (harmonic, cm-1): 30, 48, 112, 135, 181, 226, 246, 271, 296, 308, 341, 392, 458, 469, 564, 595, 673, 713, 764, 816, 872, 896, 916, 924, 934, 971, 978, 1005, 1011, 1098, 1113, 1127, 1138, 1158, 1174, 1190, 1239, 1263, 1286, 1349, 1378, 1385, 1396, 1400, 1414, 1471, 1487, 1492, 1492, 1498, 1507, 1522, 1624, 1638, 1670, 3035, 3037, 3040, 3050, 3099, 3112, 3114, 3120, 3125, 3181, 3193, 3204, 3489, 3571
Zero-point energy: 5.953 eV
Entropy at 298.15 K (vibrations below 60 cm^-1 counted as 60): 436.1 J/(mol K)
Rotational constants (GHz): 1.504, 0.849, 0.628

25
C9H14N2
C 1.9182 0.3560 0.4603
H 2.4821 1.2973 2.3231
C 1.6318 0.7601 1.9035
H -3.2630 0.0595 1.3659
C -0.1640 -2.3537 -1.1874
C 0.9311 -1.6949 -0.6492
H 1.4341 -0.1113 2.5272
H 1.9077 -2.1584 -0.6313
C -2.7912 0.3208 -0.5939
C 2.2201 1.5844 -0.3955
H -2.2775 -2.1955 -1.5852
C -1.4855 -0.4370 -0.6388
H 1.3522 2.2424 -0.4162
H -2.7195 1.1697 -1.2752
N -3.1533 0.8336 0.7224
H -2.3739 1.3773 1.0738
N -0.4283 0.1985 -0.1221
H 0.7586 1.4097 1.9399
H -0.0602 -3.3480 -1.5992
H 2.4597 1.3032 -1.4207
C 0.7594 -0.4146 -0.1231
C -1.3969 -1.7155 -1.1820
H 3.0649 2.1364 0.0160
H 2.7894 -0.3032 0.4457
H -3.5963 -0.3168 -0.9582

CC(C)c1cccc(Cc2ccccc2)n1, C15H17N

Frequencies (harmonic, cm-1): 8, 28, 37, 56, 120, 155, 175, 226, 245, 254, 294, 309, 323, 384, 410, 446, 465, 476, 551, 587, 594, 629, 680, 709, 719, 760, 774, 806, 852, 858, 884, 910, 918, 934, 941, 962, 978, 987, 1003, 1004, 1010, 1019, 1050, 1091, 1106, 1120, 1138, 1156, 1173, 1175, 1192, 1198, 1226, 1242, 1266, 1287, 1324, 1343, 1349, 1366, 1386, 1396, 1413, 1470, 1483, 1487, 1491, 1491, 1498, 1506, 1522, 1531, 1623, 1632, 1638, 1652, 3034, 3036, 3040, 3057, 3111, 3112, 3113, 3118, 3124, 3168, 3178, 3181, 3187, 3194, 3195, 3204, 3206
Zero-point energy: 7.672 eV
Entropy at 298.15 K (vibrations below 60 cm^-1 counted as 60): 503.5 J/(mol K)
Rotational constants (GHz): 0.923, 0.322, 0.273

33
C15H17N
H 3.6997 -1.6508 -0.1813
H -1.9464 -0.7897 -1.7692
H 1.2140 1.7236 3.4938
C -0.6245 0.9263 4.2631
H -0.2846 0.9355 5.2893
H -3.3211 0.1187 2.3839
H -2.5606 0.1318 4.7403
H 2.2306 -2.3903 -2.0601
C 2.4063 -0.0153 0.3363
C 0.2203 1.3700 3.2495
H -1.3942 -2.4540 -1.5683
C -2.3282 0.4682 2.6301
C 1.2197 0.6388 0.0076
H -2.1489 -1.9532 -3.0872
H 1.5804 2.3402 1.2505
C -1.4821 0.9090 1.6203
N 0.4369 0.2439 -0.9997
C -1.9014 0.4742 3.9553
H -0.6847 0.7899 -3.3539
C -0.2759 -0.0902 -3.8482
C -0.1979 1.3664 1.9212
C 1.9699 -1.5343 -1.4539
H -0.9493 -0.3822 -4.6538
C 2.7854 -1.1204 -0.4091
H 0.3198 -2.0874 -3.3417
C 0.8020 -0.8248 -1.7200
C -1.4877 -1.6351 -2.2812
H 0.6854 0.1800 -4.2846
H 3.0093 0.3397 1.1601
H 0.2100 2.4936 0.1453
H -1.8066 0.8915 0.5882
C 0.7311 1.8123 0.8170
C -0.1268 -1.2259 -2.8396